# Heats of reaction (computed, gas phase, 298.15 K, ±0.03 eV)

reaction                                                                                                                type                                             heat of reaction (eV)  Gibbs energy of reaction (eV)
COc1cncc(F)c1 + chlorine, ClCl -> Fc1cncc(OCCl)c1 + hydrogen chloride, Cl                                               chlorination of a saturated carbon               -1.274                 -1.247
C#CC(CC1CC1)C(=O)NCC(=O)OC + water, O -> C#CC(CC1CC1)C(=O)NCC(=O)O + methanol, CO                                       hydrolysis of the C(=O)-O bond                   0.238                  0.162
O=[N+]([O-])c1ccc2c(F)c[nH]c2c1 + nitric acid, O[N+](=O)[O-] -> O=[N+]([O-])c1cc2[nH]cc(F)c2cc1[N+](=O)[O-] + water, O  nitration of the aromatic ring with nitric acid  -0.845                 -0.777
CC(NO)c1cnc[nH]1 + nitric acid, O[N+](=O)[O-] -> CC(NO)c1[nH]cnc1[N+](=O)[O-] + water, O                                nitration of the aromatic ring with nitric acid  -1.286                 -1.209